Computed bond lengths and angles (gas phase, atoms numbered as in the SMILES, hydrogens last)

**O=C1N[C@H](c2ccc(C(F)(F)F)cc2)[C@H]1C(F)F**

bond	length (Å)
O1=C2	1.199
C2-N3	1.368
N3-C4	1.466
C4-C5	1.501
C5:C6	1.393
C6:C7	1.389
C7:C8	1.390
C8-C9	1.500
C9-F10	1.341
C9-F11	1.338
C9-F12	1.336
C8:C13	1.390
C13:C14	1.388
C4-C15	1.558
C15-C16	1.500
C16-F17	1.360
C16-F18	1.359
C15-C2	1.541
C14:C5	1.394
N3-H19	1.007
C4-H20	1.090
C6-H21	1.081
C7-H22	1.080
C13-H23	1.080
C14-H24	1.082
C15-H25	1.088
C16-H26	1.088

angle	value (degrees)
O1-C2-N3	133.7
O1-C2-C15	135.2
N3-C2-C15	91.1
C2-N3-C4	96.0
N3-C4-C5	116.4
N3-C4-C15	86.9
C5-C4-C15	116.4
C4-C5-C6	121.5
C4-C5-C14	119.1
C6-C5-C14	119.4
C5-C6-C7	120.3
C6-C7-C8	119.8
C7-C8-C9	119.5
C7-C8-C13	120.4

**O=C1N[C@H](c2ccc(C(F)(F)F)cc2)[C@@H]1C(F)F**

bond	length (Å)
O1=C2	1.197
C2-N3	1.371
N3-C4	1.462
C4-C5	1.504
C5:C6	1.394
C6:C7	1.387
C7:C8	1.391
C8-C9	1.500
C9-F10	1.340
C9-F11	1.337
C9-F12	1.336
C8:C13	1.389
C13:C14	1.390
C4-C15	1.565
C15-C16	1.502
C16-F17	1.352
C16-F18	1.361
C15-C2	1.544
C14:C5	1.393
N3-H19	1.007
C4-H20	1.090
C6-H21	1.082
C7-H22	1.080
C13-H23	1.080
C14-H24	1.081
C15-H25	1.088
C16-H26	1.089

angle	value (degrees)
O1-C2-N3	133.0
O1-C2-C15	135.9
N3-C2-C15	91.1
C2-N3-C4	96.3
N3-C4-C5	115.9
N3-C4-C15	87.0
C5-C4-C15	118.4
C4-C5-C6	119.1
C4-C5-C14	121.6
C6-C5-C14	119.3
C5-C6-C7	120.7
C6-C7-C8	119.6
C7-C8-C9	120.0
C7-C8-C13	120.4

**COc1ccc(C[C@H](Br)CN)cc1**

bond	length (Å)
C1-O2	1.414
O2-C3	1.360
C3:C4	1.396
C4:C5	1.384
C5:C6	1.399
C6-C7	1.506
C7-C8	1.524
C8-Br9	1.969
C8-C10	1.517
C10-N11	1.457
C6:C12	1.389
C12:C13	1.396
C13:C3	1.391
C1-H14	1.091
C1-H15	1.091
C1-H16	1.085
C4-H17	1.081
C5-H18	1.083
C7-H19	1.090
C7-H20	1.088
C8-H21	1.088
C10-H22	1.094
C10-H23	1.092
N11-H24	1.012
N11-H25	1.011
C12-H26	1.082
C13-H27	1.079

angle	value (degrees)
C1-O2-C3	116.9
O2-C3-C4	115.7
O2-C3-C13	124.5
C4-C3-C13	119.7
C3-C4-C5	119.9
C4-C5-C6	121.3
C5-C6-C7	120.6
C5-C6-C12	118.1
C7-C6-C12	121.3
C6-C7-C8	110.7
C7-C8-Br9	108.7
C7-C8-C10	114.9
Br9-C8-C10	108.8
C8-C10-N11	111.4

**C#C[C@]1(CC[C@H](C)c2ccc([N+](=O)[O-])o2)CCC[C@@H](C(C)C)CC1**

bond	length (Å)
C1#C2	1.207
C2-C3	1.471
C3-C4	1.541
C4-C5	1.527
C5-C6	1.532
C6-C7	1.529
C6-C8	1.492
C8:C9	1.365
C9:C10	1.425
C10:C11	1.355
C11-N12	1.427
N12=O13	1.222
N12-O14	1.226
C11:O15	1.344
C3-C16	1.542
C16-C17	1.529
C17-C18	1.529
C18-C19	1.528
C19-C20	1.541
C20-C21	1.525
C20-C22	1.526
C19-C23	1.533
C23-C24	1.530
C24-C3	1.545
O15:C8	1.365
C1-H25	1.062
C4-H26	1.093
C4-H27	1.092
C5-H28	1.091
C5-H29	1.093
C6-H30	1.095
C7-H31	1.090
C7-H32	1.087
C7-H33	1.089
C9-H34	1.077
C10-H35	1.074
C16-H36	1.090
C16-H37	1.094
C17-H38	1.091
C17-H39	1.094
C18-H40	1.094
C18-H41	1.091
C19-H42	1.098
C20-H43	1.095
C21-H44	1.090
C21-H45	1.090
C21-H46	1.091
C22-H47	1.091
C22-H48	1.089
C22-H49	1.090
C23-H50	1.093
C23-H51	1.093
C24-H52	1.091
C24-H53	1.092

angle	value (degrees)
C1-C2-C3	179.5
C2-C3-C4	108.9
C2-C3-C16	109.0
C2-C3-C24	107.6
C4-C3-C16	109.8
C4-C3-C24	109.0
C16-C3-C24	112.4
C3-C4-C5	114.4
C4-C5-C6	114.0
C5-C6-C7	112.8
C5-C6-C8	110.9
C7-C6-C8	111.3
C6-C8-C9	134.0
C6-C8-O15	116.1

**C#C[C@]1(CC[C@@H](C)c2ccc([N+](=O)[O-])o2)CCC[C@H](C(C)C)CC1**

bond	length (Å)
C1#C2	1.207
C2-C3	1.471
C3-C4	1.546
C4-C5	1.526
C5-C6	1.528
C6-C7	1.530
C6-C8	1.490
C8:C9	1.365
C9:C10	1.426
C10:C11	1.355
C11-N12	1.428
N12=O13	1.226
N12-O14	1.221
C11:O15	1.345
C3-C16	1.539
C16-C17	1.526
C17-C18	1.533
C18-C19	1.540
C19-C20	1.541
C20-C21	1.525
C20-C22	1.526
C19-C23	1.530
C23-C24	1.529
C24-C3	1.543
O15:C8	1.364
C1-H25	1.062
C4-H26	1.093
C4-H27	1.092
C5-H28	1.093
C5-H29	1.091
C6-H30	1.094
C7-H31	1.088
C7-H32	1.090
C7-H33	1.089
C9-H34	1.076
C10-H35	1.074
C16-H36	1.093
C16-H37	1.094
C17-H38	1.091
C17-H39	1.092
C18-H40	1.091
C18-H41	1.093
C19-H42	1.096
C20-H43	1.096
C21-H44	1.090
C21-H45	1.090
C21-H46	1.091
C22-H47	1.090
C22-H48	1.090
C22-H49	1.091
C23-H50	1.092
C23-H51	1.092
C24-H52	1.093
C24-H53	1.093

angle	value (degrees)
C1-C2-C3	178.7
C2-C3-C4	106.4
C2-C3-C16	108.2
C2-C3-C24	109.3
C4-C3-C16	109.7
C4-C3-C24	110.0
C16-C3-C24	113.0
C3-C4-C5	115.7
C4-C5-C6	112.6
C5-C6-C7	111.3
C5-C6-C8	111.2
C7-C6-C8	110.0
C6-C8-C9	134.3
C6-C8-O15	115.7

**C=CCC(=O)C(=O)C(C)(C)C**

bond	length (Å)
C1=C2	1.332
C2-C3	1.503
C3-C4	1.512
C4=O5	1.209
C4-C6	1.544
C6=O7	1.212
C6-C8	1.520
C8-C9	1.535
C8-C10	1.524
C8-C11	1.532
C1-H12	1.080
C1-H13	1.082
C2-H14	1.083
C3-H15	1.091
C3-H16	1.088
C9-H17	1.090
C9-H18	1.090
C9-H19	1.086
C10-H20	1.089
C10-H21	1.090
C10-H22	1.088
C11-H23	1.091
C11-H24	1.087
C11-H25	1.090

angle	value (degrees)
C1-C2-C3	123.2
C2-C3-C4	111.0
C3-C4-O5	123.0
C3-C4-C6	115.7
O5-C4-C6	121.2
C4-C6-O7	116.6
C4-C6-C8	120.1
O7-C6-C8	123.3
C6-C8-C9	109.0
C6-C8-C10	108.6
C6-C8-C11	109.6
C9-C8-C10	109.5
C9-C8-C11	110.2
C10-C8-C11	109.9